Relaxed molecules: calculated positions (Å); atoms in no particular order

F1: at (3.636, 1.215, 1.373)
C2: at (-0.680, -0.477, -0.474)
H3: at (0.086, -1.228, -0.267)
C4: at (-1.331, -0.086, 0.833)
O5: at (-2.529, -0.216, 1.005)
H6: at (-2.204, -1.850, -1.087)
H7: at (-1.123, 0.745, 2.810)
H8: at (0.807, 1.628, 3.643)
C9: at (2.584, 1.137, 0.577)
H10: at (-1.700, -1.741, -3.533)
O11: at (1.642, 0.261, 1.038)
C12: at (-0.536, 0.477, 1.942)
O13: at (1.445, 1.258, 3.026)
H14: at (-0.238, -2.146, -2.638)
H15: at (-0.137, 0.389, -0.864)
C16: at (0.784, 0.689, 2.007)
C17: at (-1.675, -0.990, -1.499)
F18: at (2.982, 0.685, -0.597)
H19: at (-2.434, -0.229, -1.679)
C20: at (-0.985, -1.369, -2.802)
F21: at (2.083, 2.357, 0.424)
H22: at (-0.476, -0.509, -3.240)

SMILES: CCCC(=O)/C=C(/O)OC(F)(F)F

---

H1: at (0.796, -0.620, -0.965)
H2: at (-1.849, -2.430, 1.360)
C3: at (1.462, 0.226, 1.274)
H4: at (3.723, 0.173, -1.086)
H5: at (-1.549, 0.826, -2.362)
H6: at (-3.198, -2.368, 0.214)
C7: at (3.228, 0.614, -0.226)
H8: at (2.831, 1.596, -0.487)
O9: at (-2.049, -0.714, 0.193)
H10: at (0.219, -1.507, 1.435)
O11: at (0.249, 2.165, -0.672)
C12: at (-2.150, -2.126, 0.357)
H13: at (-1.548, -2.644, -0.385)
H14: at (2.015, -0.028, 2.184)
C15: at (-0.756, -0.221, 0.054)
C16: at (-2.080, 1.448, -1.645)
H17: at (-3.034, 1.009, -1.365)
H18: at (-2.212, 2.457, -2.026)
O19: at (2.171, -0.257, 0.140)
S20: at (-1.051, 1.618, -0.191)
C21: at (0.093, -0.430, 1.308)
H22: at (-0.464, -0.051, 2.166)
H23: at (3.946, 0.708, 0.593)
H24: at (1.371, 1.310, 1.208)
O25: at (-0.163, -0.753, -1.075)

SMILES: COCC[C@@](O)(OC)[S@](C)=O